**Calculated heats of reaction (isolated molecules, 298.15 K, machine-learned potential, ±4 kJ/mol)**

reaction                                                                                   reaction enthalpy (kJ/mol)
C#Cc1cccc(NCCN)c1 + nitric acid, O[N+](=O)[O-] → C#Cc1cccc(NCCN)c1[N+](=O)[O-] + water, O  -110